## Calculated electron affinities of radicals (isolated molecules, 298.15 K, machine-learned potential, ±0.5 kcal/mol)

radical: anion; electron affinity (kcal/mol)
C=CC1CCCC1C[NH]: C=CC1CCCC1C[NH-]; 19.7
C=CC1CCC[C]1S(C)(=O)=O: C=CC1CCC[C-]1S(C)(=O)=O; 41.8
[CH2]C(=O)OC1CCCC1C=C: C=CC1CCCC1OC([CH2-])=O; 43.6
C=CC1CCCC1C[O]: C=CC1CCCC1C[O-]; 46.7
C=CC1CCCC1[O]: C=CC1CCCC1[O-]; 48.2
[CH2]S(=O)(=O)C1CCCC1C=C: C=CC1CCCC1S([CH2-])(=O)=O; 53.9